Isomers (calculated, isolated molecules, 298.15 K):

**C8H17N3O4S2 (±0.012 eV)**

| isomer | ΔH relative to the lowest isomer listed (eV) |
| --- | --- |
| NC(=O)[C@]1(S(N)(=O)=O)CCCCC[C@@H](NO)S1 | 0.026 |
| NC(=O)[C@]1(S(N)(=O)=O)CCCCC[C@H](NO)S1 | 0.000 |

**C9H9ClO (±0.02 eV)**

| isomer | ΔH relative to the lowest isomer listed (eV) |
| --- | --- |
| Clc1cccc(C[C@H]2CO2)c1 | 1.300 |
| ClCc1cccc([C@H]2CO2)c1 | 1.288 |
| Cc1ccc([C@H]2O[C@@H]2Cl)cc1 | 1.127 |
| CC(=O)c1ccc(CCl)cc1 | 0.002 |
| CC(=O)c1cccc(CCl)c1 | 0.000 |

**C6H13NSi (±0.008 eV)**

| isomer | ΔH relative to the lowest isomer listed (eV) |
| --- | --- |
| C=C(C)C/C([SiH3])=N\C | 0.068 |
| C=C(C)C/C([SiH3])=N/C | 0.000 |

**C6H11Cl (±0.007 eV)**

| isomer | ΔH relative to the lowest isomer listed (eV) |
| --- | --- |
| CC(C)/C=C\CCl | 0.067 |
| CC(C)/C=C/CCl | 0.000 |

**C7H6N4O2 (±0.02 eV)**

| isomer | ΔH relative to the lowest isomer listed (eV) |
| --- | --- |
| O=C(Cc1cc[nH]c1)c1nnon1 | 1.513 |
| Nc1ccc2nc([N+](=O)[O-])[nH]c2c1 | 0.789 |
| COC(=O)c1cccnc1N=[N+]=[N-] | 0.000 |

**C8H9NO2 (±0.02 eV)**

| isomer | ΔH relative to the lowest isomer listed (eV) |
| --- | --- |
| O=NCCOc1ccccc1 | 3.246 |
| O=NOCCc1ccccc1 | 3.073 |
| C[C@H](N=O)Oc1ccccc1 | 3.050 |
| CC#CC[C@H](C#N)C(=O)OC | 2.302 |
| N#CCCOCc1ccco1 | 1.967 |
| CC#C[C@H](C#N)CCC(=O)O | 1.754 |
| CC#CC[C@H](C#N)CC(=O)O | 1.666 |
| N#CC[C@H](CO)c1ccco1 | 1.511 |
| O=C[C@H](CO)c1ccncc1 | 1.103 |
| O=C[C@H](O)Cc1ccncc1 | 1.012 |
| Nc1ccc(COC=O)cc1 | 0.348 |
| C[C@H](C(=O)O)c1ccncc1 | 0.000 |

**C7H12O4 (±0.009 eV)**

| isomer | ΔH relative to the lowest isomer listed (eV) |
| --- | --- |
| COC(=O)[C@H]1CO[C@@H](OC)C1 | 0.007 |
| COC(=O)[C@H]1CO[C@H](OC)C1 | 0.000 |

**C10H18O3Si (±0.01 eV)**

| isomer | ΔH relative to the lowest isomer listed (eV) |
| --- | --- |
| C=C[C@H](O/C=C\C(=O)OC)[Si](C)(C)C | 0.086 |
| C=C[C@H](O/C=C/C(=O)OC)[Si](C)(C)C | 0.000 |